Bonds broken and formed (calculated, gas phase, 298.15 K, bond dissociation enthalpies in kcal/mol, ±0.5 kcal/mol)

C=CC1CC1[N+](=O)[O-] + CCl -> C[N+](=O)[O-] + C=CC1CC1Cl: ΔH 2.7 kcal/mol
  broken: N-C in C=CC1CC1[N+](=O)[O-] 70.2, C-Cl in CCl 83.6
  formed: N-C in C[N+](=O)[O-] 60.5, C-Cl in C=CC1CC1Cl 90.6

C=CC1CC1[Si](C)(C)C + Br -> C[Si](C)(C)C1CC1Br + C=C: ΔH 8.3 kcal/mol
  broken: C-C in C=CC1CC1[Si](C)(C)C 108.5, Br-H in Br 87.2
  formed: C-Br in C[Si](C)(C)C1CC1Br 76.9, C-H in C=C 110.5

C=CC1CC1c1ccc(F)cc1 + Br -> C=CBr + Fc1ccc(C2CC2)cc1: ΔH 8.7 kcal/mol
  broken: C-C in C=CC1CC1c1ccc(F)cc1 109.5, Br-H in Br 87.2
  formed: C-Br in C=CBr 79.8, C-H in Fc1ccc(C2CC2)cc1 108.2